**Conformers (calculated, gas phase, atoms numbered as in the SMILES, hydrogens last, machine-learned potential, ±0.1 kcal/mol)**

**NNc1cnc(OCC2CCCCCC2)nc1O**

conformer: shape, relative energy (kcal/mol)
1: H19-N1-N2-C3 34°; N1-N2-C3-C4 26°; N5-C6-O7-C8 1°; C6-O7-C8-C9 -179°; O7-C8-C9-C10 -176°, 0.00
2: H19-N1-N2-C3 34°; N1-N2-C3-C4 26°; N5-C6-O7-C8 1°; C6-O7-C8-C9 179°; O7-C8-C9-C10 62°, 0.14
3: H19-N1-N2-C3 -34°; N1-N2-C3-C4 -25°; N5-C6-O7-C8 0°; C6-O7-C8-C9 178°; O7-C8-C9-C10 60°, 0.33
4: H19-N1-N2-C3 85°; N1-N2-C3-C4 -27°; N5-C6-O7-C8 180°; C6-O7-C8-C9 180°; O7-C8-C9-C10 58°, 1.52
5: H19-N1-N2-C3 -150°; N1-N2-C3-C4 27°; N5-C6-O7-C8 -175°; C6-O7-C8-C9 80°; O7-C8-C9-C10 -177°, 2.24

**COCNC(=O)OCC(F)(F)F**

1: C1-O2-C3-N4 -70°; O2-C3-N4-C5 99°; C3-N4-C5-O6 7°; N4-C5-O7-C8 -178°; C5-O7-C8-C9 -173°, 0.00
2: C1-O2-C3-N4 -176°; O2-C3-N4-C5 86°; C3-N4-C5-O6 15°; N4-C5-O7-C8 -174°; C5-O7-C8-C9 105°, 1.37
3: C1-O2-C3-N4 68°; O2-C3-N4-C5 84°; C3-N4-C5-O6 8°; N4-C5-O7-C8 178°; C5-O7-C8-C9 -107°, 1.64
4: C1-O2-C3-N4 67°; O2-C3-N4-C5 75°; C3-N4-C5-O6 -169°; N4-C5-O7-C8 179°; C5-O7-C8-C9 -172°, 2.46

**CSc1cn(C(N)=O)cc1NN**

1: C1-S2-C3-C4 -111°; C4-N5-C6-N7 -8°; N5-C6-N7-H17 -29°; C9-C10-N11-N12 -20°; C10-N11-N12-H21 84°, 0.00
2: C1-S2-C3-C4 -113°; C4-N5-C6-N7 7°; N5-C6-N7-H17 171°; C9-C10-N11-N12 -21°; C10-N11-N12-H21 84°, 0.08
3: C1-S2-C3-C4 -107°; C4-N5-C6-N7 -169°; N5-C6-N7-H17 171°; C9-C10-N11-N12 -22°; C10-N11-N12-H21 -33°, 0.14
4: C1-S2-C3-C4 109°; C4-N5-C6-N7 -172°; N5-C6-N7-H17 27°; C9-C10-N11-N12 19°; C10-N11-N12-H21 87°, 0.51
5: C1-S2-C3-C4 110°; C4-N5-C6-N7 9°; N5-C6-N7-H17 29°; C9-C10-N11-N12 19°; C10-N11-N12-H21 -154°, 1.38

**CC(=O)N[C@@]1([P@@](C)CC#N)CCC[C@@H]1O**

1: C1-C2-N4-C5 -175°; C2-N4-C5-P6 71°; N4-C5-P6-C7 80°; C5-P6-C8-C9 -61°; C13-C14-O15-H32 173°; hydrogen bond O15-H···O3 1.96 Å, 0.00
2: C1-C2-N4-C5 -177°; C2-N4-C5-P6 85°; N4-C5-P6-C7 -71°; C5-P6-C8-C9 55°; C13-C14-O15-H32 -177°; hydrogen bond O15-H···O3 1.82 Å, 0.63
3: C1-C2-N4-C5 -179°; C2-N4-C5-P6 88°; N4-C5-P6-C7 -42°; C5-P6-C8-C9 -168°; C13-C14-O15-H32 176°; hydrogen bond O15-H···O3 1.83 Å, 1.44
4: C1-C2-N4-C5 -173°; C2-N4-C5-P6 70°; N4-C5-P6-C7 77°; C5-P6-C8-C9 -164°; C13-C14-O15-H32 172°; hydrogen bond O15-H···O3 2.02 Å, 1.57
5: C1-C2-N4-C5 179°; C2-N4-C5-P6 88°; N4-C5-P6-C7 -43°; C5-P6-C8-C9 -169°; C13-C14-O15-H32 176°; hydrogen bond O15-H···O3 1.84 Å, 1.77

**CC(=O)N[C@@]1([P@@](C)CC#N)CCC[C@H]1O**

1: C1-C2-N4-C5 -174°; C2-N4-C5-P6 88°; N4-C5-P6-C7 -31°; C5-P6-C8-C9 -47°; C13-C14-O15-H32 -168°; hydrogen bond O15-H···O3 1.95 Å, 0.00
2: C1-C2-N4-C5 -173°; C2-N4-C5-P6 88°; N4-C5-P6-C7 -34°; C5-P6-C8-C9 -48°; C13-C14-O15-H32 68°; hydrogen bond O15-H···O3 1.70 Å, 0.10
3: C1-C2-N4-C5 -174°; C2-N4-C5-P6 99°; N4-C5-P6-C7 -161°; C5-P6-C8-C9 85°; C13-C14-O15-H32 66°; hydrogen bond O15-H···O3 1.70 Å, 2.01
4: C1-C2-N4-C5 177°; C2-N4-C5-P6 95°; N4-C5-P6-C7 -73°; C5-P6-C8-C9 57°; C13-C14-O15-H32 -165°; hydrogen bond O15-H···O3 2.08 Å, 2.90
5: C1-C2-N4-C5 -177°; C2-N4-C5-P6 87°; N4-C5-P6-C7 -69°; C5-P6-C8-C9 54°; C13-C14-O15-H32 76°; hydrogen bond O15-H···O3 1.73 Å, 2.91

**CC(=O)N[C@@]1([P@](C)CC#N)CCC[C@H]1O**

1: C1-C2-N4-C5 -178°; C2-N4-C5-P6 90°; N4-C5-P6-C7 60°; C5-P6-C8-C9 75°; C13-C14-O15-H32 -167°; hydrogen bond O15-H···O3 2.00 Å, 0.00
2: C1-C2-N4-C5 -164°; C2-N4-C5-P6 71°; N4-C5-P6-C7 -175°; C5-P6-C8-C9 -60°; C13-C14-O15-H32 77°; hydrogen bond O15-H···O3 1.71 Å, 1.91
3: C1-C2-N4-C5 -164°; C2-N4-C5-P6 65°; N4-C5-P6-C7 179°; C5-P6-C8-C9 -59°; C13-C14-O15-H32 -176°; hydrogen bond O15-H···O3 1.89 Å, 3.51
4: C1-C2-N4-C5 180°; C2-N4-C5-P6 86°; N4-C5-P6-C7 129°; C5-P6-C8-C9 49°; C13-C14-O15-H32 -165°; hydrogen bond O15-H···O3 2.11 Å, 3.52